**Geometry and vibrations (computed, gas phase, Å, at the energy minimum)**

CC(C)n1cncc1NCc1ccc(N(N)B(O)O)cc1, C13H20BN5O2:

41
C13H20BN5O2
C -1.145 -2.454 -4.456
C -0.817 -2.321 -2.979
C 0.216 -3.351 -2.542
N -2.023 -2.425 -2.167
C -3.161 -3.143 -2.407
N -4.042 -3.019 -1.447
C -3.451 -2.195 -0.514
C -2.201 -1.825 -0.940
N -1.237 -0.951 -0.424
C -1.663 -0.241 0.779
C -0.554 0.633 1.287
C -0.006 0.449 2.546
C 1.024 1.262 3.016
C 1.538 2.291 2.225
N 2.576 3.117 2.700
N 3.091 2.849 3.992
B 3.210 4.257 2.081
O 4.197 4.915 2.749
O 2.839 4.692 0.840
C 0.991 2.476 0.943
C -0.032 1.660 0.495
H -0.246 -2.270 -5.043
H -1.908 -1.738 -4.755
H -1.496 -3.457 -4.694
H -0.429 -1.319 -2.790
H 0.452 -3.252 -1.483
H 1.137 -3.231 -3.110
H -0.167 -4.358 -2.708
H -3.290 -3.734 -3.297
H -3.958 -1.906 0.389
H -0.351 -1.413 -0.259
H -2.533 0.359 0.504
H -1.980 -0.927 1.573
H -0.384 -0.339 3.185
H 1.411 1.073 4.006
H 3.441 1.898 4.020
H 2.340 2.916 4.670
H 4.324 4.481 3.601
H 3.359 5.461 0.598
H 1.365 3.262 0.310
H -0.437 1.819 -0.496

Vibrational wavenumbers, cm⁻¹: 12, 23, 28, 32, 45, 70, 84, 115, 118, 152, 176, 188, 224, 245, 270, 275, 288, 308, 335, 362, 377, 405, 408, 418, 438, 451, 505, 522, 531, 551, 572, 630, 644, 652, 662, 672, 681, 710, 722, 748, 792, 795, 806, 828, 849, 875, 902, 926, 939, 946, 952, 965, 994, 996, 1009, 1030, 1037, 1075, 1102, 1113, 1137, 1146, 1159, 1173, 1209, 1216, 1220, 1241, 1253, 1264, 1302, 1305, 1322, 1327, 1335, 1352, 1377, 1382, 1410, 1421, 1427, 1433, 1441, 1445, 1484, 1487, 1490, 1499, 1507, 1518, 1521, 1536, 1557, 1613, 1623, 1668, 1691, 2989, 3036, 3046, 3059, 3063, 3115, 3120, 3126, 3136, 3172, 3182, 3211, 3257, 3261, 3267, 3455, 3510, 3536, 3771, 3874
Zero-point energy: 898.8 kJ/mol
Entropy at 298.15 K (vibrations below 60 cm^-1 counted as 60): 621.1 J/(mol K)
Rotational constants (GHz): 0.722, 0.104, 0.097

CC(C)n1nc(/C=N\O)nc1Cl, C6H9ClN4O:

21
C6H9ClN4O
C 2.524 0.204 0.379
C 1.348 1.121 0.093
C 0.979 1.991 1.282
N 0.189 0.318 -0.302
N -0.351 -0.581 0.550
C -1.353 -1.094 -0.151
C -2.217 -2.125 0.400
N -3.216 -2.709 -0.161
O -3.543 -2.344 -1.439
N -1.485 -0.573 -1.407
C -0.503 0.301 -1.451
Cl -0.134 1.292 -2.775
H 2.764 -0.406 -0.490
H 3.397 0.801 0.636
H 2.290 -0.453 1.214
H 1.564 1.746 -0.772
H 0.712 1.366 2.132
H 1.829 2.612 1.557
H 0.136 2.638 1.046
H -2.005 -2.451 1.408
H -2.927 -1.653 -1.749

Vibrational wavenumbers, cm⁻¹: 26, 55, 117, 134, 160, 164, 224, 246, 263, 282, 361, 413, 436, 472, 550, 552, 587, 685, 697, 726, 766, 880, 883, 914, 944, 968, 979, 1038, 1098, 1116, 1169, 1214, 1293, 1331, 1360, 1387, 1398, 1411, 1428, 1463, 1479, 1490, 1491, 1498, 1507, 1523, 1567, 1650, 3049, 3051, 3097, 3132, 3135, 3138, 3144, 3209, 3517
Zero-point energy: 423.9 kJ/mol
Entropy at 298.15 K (vibrations below 60 cm^-1 counted as 60): 449.8 J/(mol K)
Rotational constants (GHz): 1.245, 0.544, 0.412

CC(C)n1nc(N(C)C)c(S(N)(=O)=O)n1, C7H15N5O2S:

30
C7H15N5O2S
C 0.832 2.480 -2.035
C -0.480 2.229 -1.309
C -1.640 2.017 -2.266
N -0.341 1.070 -0.431
N -0.182 -0.160 -0.915
C -0.013 -0.928 0.170
N 0.110 -2.290 0.063
C 0.314 -2.780 -1.289
C 0.898 -2.974 1.077
C -0.055 -0.070 1.297
S 0.120 -0.355 3.020
N -0.313 1.047 3.720
O -0.848 -1.330 3.400
O 1.503 -0.552 3.297
N -0.258 1.183 0.871
H 1.068 1.636 -2.680
H 1.645 2.618 -1.325
H 0.749 3.376 -2.648
H -0.695 3.048 -0.626
H -2.568 1.846 -1.724
H -1.758 2.900 -2.892
H -1.446 1.158 -2.905
H -0.451 -2.378 -1.945
H 1.294 -2.496 -1.689
H 0.237 -3.864 -1.272
H 1.948 -2.666 1.066
H 0.841 -4.042 0.879
H 0.484 -2.799 2.064
H -1.287 1.266 3.566
H 0.295 1.810 3.459

Vibrational wavenumbers, cm⁻¹: 23, 27, 62, 81, 125, 132, 139, 166, 199, 204, 222, 245, 256, 266, 275, 302, 333, 372, 391, 405, 445, 486, 508, 511, 580, 602, 644, 674, 698, 736, 746, 893, 912, 942, 964, 975, 1025, 1086, 1107, 1108, 1130, 1158, 1165, 1174, 1206, 1216, 1263, 1293, 1310, 1346, 1361, 1397, 1409, 1413, 1423, 1435, 1452, 1470, 1474, 1490, 1494, 1498, 1504, 1505, 1512, 1521, 1523, 1601, 1602, 2997, 3010, 3047, 3051, 3098, 3106, 3116, 3130, 3134, 3134, 3142, 3156, 3169, 3532, 3642
Zero-point energy: 644.1 kJ/mol
Entropy at 298.15 K (vibrations below 60 cm^-1 counted as 60): 537.1 J/(mol K)
Rotational constants (GHz): 0.761, 0.416, 0.305

CC(C)n1ncc(N[C@@H]2CCCC[C@@H]2NN)n1, C11H22N6:

39
C11H22N6
C 3.307 0.134 -3.593
C 2.695 1.417 -3.058
C 1.663 2.002 -4.010
N 2.087 1.177 -1.756
N 2.401 1.883 -0.692
C 1.586 1.411 0.260
C 0.785 0.406 -0.303
N -0.183 -0.402 0.266
C -0.846 0.095 1.466
C -0.043 -0.223 2.728
C 0.052 -1.720 2.990
C -1.337 -2.339 3.091
C -2.143 -2.052 1.829
C -2.230 -0.555 1.561
N -2.963 -0.349 0.316
N -3.317 1.025 0.157
N 1.118 0.279 -1.592
H 3.791 0.329 -4.549
H 4.047 -0.261 -2.900
H 2.532 -0.616 -3.739
H 3.472 2.150 -2.851
H 1.244 2.922 -3.605
H 0.856 1.288 -4.165
H 2.126 2.222 -4.971
H 1.620 1.807 1.258
H -0.868 -0.680 -0.426
H -0.994 1.178 1.393
H -0.533 0.269 3.575
H 0.955 0.208 2.648
H 0.600 -2.190 2.171
H 0.616 -1.902 3.906
H -1.267 -3.415 3.251
H -1.858 -1.921 3.957
H -3.153 -2.460 1.922
H -1.673 -2.540 0.973
H -2.744 -0.075 2.407
H -3.788 -0.939 0.321
H -4.208 1.228 0.598
H -3.405 1.212 -0.831

Vibrational wavenumbers, cm⁻¹: 15, 30, 54, 79, 81, 108, 137, 168, 185, 213, 221, 250, 254, 268, 295, 326, 336, 357, 389, 435, 465, 486, 502, 516, 563, 610, 672, 678, 709, 746, 791, 804, 807, 830, 854, 885, 905, 914, 930, 941, 963, 969, 989, 1010, 1022, 1048, 1066, 1078, 1107, 1115, 1124, 1163, 1165, 1177, 1184, 1194, 1214, 1248, 1273, 1290, 1308, 1313, 1327, 1341, 1350, 1362, 1370, 1374, 1386, 1392, 1395, 1405, 1406, 1419, 1422, 1428, 1450, 1483, 1489, 1490, 1494, 1498, 1504, 1504, 1506, 1521, 1528, 1596, 1673, 2956, 3009, 3016, 3024, 3026, 3042, 3045, 3048, 3073, 3081, 3089, 3094, 3099, 3127, 3131, 3133, 3140, 3283, 3461, 3481, 3528, 3585
Zero-point energy: 911.6 kJ/mol
Entropy at 298.15 K (vibrations below 60 cm^-1 counted as 60): 551.5 J/(mol K)
Rotational constants (GHz): 0.865, 0.237, 0.212

CC(C)n1ncc(N[C@@H]2CCCC[C@H]2NN)n1, C11H22N6:

39
C11H22N6
C -4.610 -1.560 0.657
C -3.992 -0.780 1.805
C -4.700 0.542 2.050
N -2.577 -0.547 1.547
N -1.634 -0.991 2.348
C -0.498 -0.567 1.778
C -0.831 0.143 0.614
N -0.020 0.789 -0.302
C 1.371 0.378 -0.369
C 2.232 1.114 0.656
C 3.690 0.684 0.559
C 4.229 0.918 -0.848
C 3.360 0.213 -1.887
C 1.900 0.652 -1.775
N 0.991 0.087 -2.774
N 0.899 -1.334 -2.812
N -2.161 0.141 0.486
H -5.652 -1.783 0.884
H -4.080 -2.497 0.496
H -4.570 -0.974 -0.259
H -3.993 -1.381 2.712
H -4.644 1.166 1.160
H -5.748 0.361 2.285
H -4.243 1.076 2.881
H 0.455 -0.785 2.222
H -0.439 0.816 -1.223
H 1.459 -0.703 -0.177
H 1.842 0.943 1.660
H 2.140 2.186 0.462
H 3.773 -0.379 0.804
H 4.291 1.224 1.291
H 4.234 1.992 -1.056
H 5.261 0.574 -0.927
H 3.723 0.421 -2.896
H 3.438 -0.868 -1.732
H 1.854 1.735 -1.935
H 1.272 0.386 -3.698
H 0.203 -1.616 -2.135
H 1.776 -1.773 -2.553

Vibrational wavenumbers, cm⁻¹: 15, 30, 59, 64, 85, 118, 133, 154, 188, 222, 237, 256, 275, 309, 314, 332, 337, 342, 416, 437, 444, 453, 472, 508, 574, 626, 655, 677, 711, 729, 791, 796, 802, 821, 863, 887, 902, 914, 929, 941, 948, 964, 980, 1011, 1044, 1056, 1066, 1084, 1109, 1114, 1132, 1159, 1165, 1182, 1187, 1206, 1212, 1238, 1276, 1278, 1306, 1313, 1325, 1339, 1355, 1356, 1363, 1375, 1378, 1388, 1394, 1400, 1406, 1407, 1422, 1428, 1450, 1488, 1490, 1494, 1497, 1498, 1505, 1507, 1514, 1521, 1524, 1598, 1684, 2941, 3013, 3019, 3020, 3027, 3038, 3046, 3048, 3069, 3081, 3085, 3092, 3100, 3127, 3131, 3134, 3141, 3278, 3459, 3529, 3538, 3565
Zero-point energy: 911.7 kJ/mol
Entropy at 298.15 K (vibrations below 60 cm^-1 counted as 60): 550.8 J/(mol K)
Rotational constants (GHz): 1.013, 0.221, 0.197

CC(C)n1ncc(OC(F)(F)F)n1, C6H8F3N3O:

21
C6H8F3N3O
C 1.598 -1.415 1.721
C 0.961 -1.680 0.368
C -0.159 -2.703 0.445
N 0.452 -0.430 -0.193
N 0.912 0.076 -1.319
C 0.210 1.203 -1.485
C -0.661 1.301 -0.401
O -1.600 2.233 -0.052
C -1.763 3.282 -0.886
F -2.701 4.050 -0.375
F -2.137 2.903 -2.107
F -0.648 3.998 -1.020
N -0.502 0.266 0.409
H 2.393 -0.677 1.638
H 0.850 -1.047 2.420
H 2.019 -2.338 2.114
H 1.714 -1.993 -0.352
H -0.599 -2.873 -0.536
H 0.232 -3.647 0.820
H -0.937 -2.354 1.121
H 0.364 1.846 -2.330

Vibrational wavenumbers, cm⁻¹: 6, 26, 70, 104, 116, 174, 224, 261, 295, 320, 370, 396, 425, 463, 508, 556, 625, 665, 688, 702, 724, 784, 828, 913, 933, 944, 966, 1014, 1063, 1129, 1167, 1184, 1214, 1217, 1268, 1307, 1328, 1361, 1363, 1404, 1410, 1425, 1437, 1486, 1491, 1498, 1506, 1522, 1569, 3049, 3051, 3104, 3132, 3136, 3136, 3143, 3299
Zero-point energy: 403.7 kJ/mol
Entropy at 298.15 K (vibrations below 60 cm^-1 counted as 60): 458.0 J/(mol K)
Rotational constants (GHz): 2.195, 0.377, 0.367